# Computed effects of one substituent (gas phase, 298.15 K, ±0.02 eV)

## Bond dissociation enthalpy

substituent,molecule,product,bond dissociation enthalpy (eV)
2-oxopropyl,CC(=O)CCN(C=O)CCO,CC(=O)CC[N]C=O + [CH2]CO,4.181
2-thienyl,O=CN(CCO)Cc1cccs1,O=C[N]Cc1cccs1 + [CH2]CO,4.193
oxiranyl,O=CN(CCO)CC1CO1,O=C[N]CC1CO1 + [CH2]CO,4.150
vinyl,C=CCN(C=O)CCO,C=CC[N]C=O + [CH2]CO,4.152
acetoxy,CC(=O)OCN(C=O)CCO,CC(=O)OC[N]C=O + [CH2]CO,4.214
H,CN(C=O)CCO,C[N]C=O + [CH2]CO,4.118

substituent,molecule,product,bond dissociation enthalpy (eV)
bromo,O=C(NCBr)NCCc1ccccc1,O=C([N]CCc1ccccc1)NCBr + [H],4.525
ethyl,CCCNC(=O)NCCc1ccccc1,CCCNC(=O)[N]CCc1ccccc1 + [H],4.460
aminomethyl,NCCNC(=O)NCCc1ccccc1,NCCNC(=O)[N]CCc1ccccc1 + [H],4.412
isopropyl,CC(C)CNC(=O)NCCc1ccccc1,CC(C)CNC(=O)[N]CCc1ccccc1 + [H],4.465
carbamoyl,NC(=O)CNC(=O)NCCc1ccccc1,NC(=O)CNC(=O)[N]CCc1ccccc1 + [H],4.555
fluoro,O=C(NCF)NCCc1ccccc1,O=C([N]CCc1ccccc1)NCF + [H],4.595
vinyl,C=CCNC(=O)NCCc1ccccc1,C=CCNC(=O)[N]CCc1ccccc1 + [H],4.478
H,CNC(=O)NCCc1ccccc1,CNC(=O)[N]CCc1ccccc1 + [H],4.455
methylthio,CSCNC(=O)NCCc1ccccc1,CSCNC(=O)[N]CCc1ccccc1 + [H],4.480
tert-butyl,CC(C)(C)CNC(=O)NCCc1ccccc1,CC(C)(C)CNC(=O)[N]CCc1ccccc1 + [H],4.462
acetamido,CC(=O)NCNC(=O)NCCc1ccccc1,CC(=O)NCNC(=O)[N]CCc1ccccc1 + [H],4.553
carboxy,O=C(O)CNC(=O)NCCc1ccccc1,O=C(O)CNC(=O)[N]CCc1ccccc1 + [H],4.535
dimethylamino,CN(C)CNC(=O)NCCc1ccccc1,CN(C)CNC(=O)[N]CCc1ccccc1 + [H],4.616
methylsulfonyl,CS(=O)(=O)CNC(=O)NCCc1ccccc1,CS(=O)(=O)CNC(=O)[N]CCc1ccccc1 + [H],4.461
hydroxymethyl,O=C(NCCO)NCCc1ccccc1,O=C([N]CCc1ccccc1)NCCO + [H],4.441
cyclopropyl,O=C(NCCc1ccccc1)NCC1CC1,O=C([N]CCc1ccccc1)NCC1CC1 + [H],4.446
methoxycarbonyl,COC(=O)CNC(=O)NCCc1ccccc1,COC(=O)CNC(=O)[N]CCc1ccccc1 + [H],4.502
cyano,N#CCNC(=O)NCCc1ccccc1,N#CCNC(=O)[N]CCc1ccccc1 + [H],4.535
nitro,O=C(NCCc1ccccc1)NC[N+](=O)[O-],O=C([N]CCc1ccccc1)NC[N+](=O)[O-] + [H],4.585
acetoxy,CC(=O)OCNC(=O)NCCc1ccccc1,CC(=O)OCNC(=O)[N]CCc1ccccc1 + [H],4.552

## Deprotonation enthalpy

substituent,molecule,product,deprotonation enthalpy (eV)
hydroxy,CC(=O)C(O)CO,CC(=O)C([O-])CO,15.423
methoxycarbonyl,COC(=O)CC(O)C(C)=O,COC(=O)CC([O-])C(C)=O,15.665
chloromethyl,CC(=O)C(O)CCCl,CC(=O)C([O-])CCCl,15.595
vinyl,C=CCC(O)C(C)=O,C=CCC([O-])C(C)=O,15.840
phenyl,CC(=O)C(O)Cc1ccccc1,CC(=O)C([O-])Cc1ccccc1,15.644
4-chlorophenyl,CC(=O)C(O)Cc1ccc(Cl)cc1,CC(=O)C([O-])Cc1ccc(Cl)cc1,15.481
H,CC(=O)C(C)O,CC(=O)C(C)[O-],15.945
formyl,CC(=O)C(O)CC=O,CC(=O)C([O-])CC=O,15.484